## Computed isomers of C16H14ClN5O2 (isolated molecules, 298.15 K, machine-learned potential, ±1.4 kJ/mol)

{"isomer": "Cl[C@H]1c2[nH]nnc2O[C@H]1C[C@@H]1COCc2ccc3nnccc3c21", "relative_enthalpy_kj_per_mol": 3}
{"isomer": "Cl[C@H]1c2[nH]nnc2O[C@H]1C[C@H]1COCc2ccc3nnccc3c21", "relative_enthalpy_kj_per_mol": 4}
{"isomer": "Cl[C@H]1c2[nH]nnc2O[C@@H]1C[C@H]1COCc2ccc3nnccc3c21", "relative_enthalpy_kj_per_mol": 0}
{"isomer": "Cl[C@H]1c2[nH]nnc2O[C@@H]1C[C@@H]1COCc2ccc3nnccc3c21", "relative_enthalpy_kj_per_mol": 5}